## Torsional energies, calculated (isolated molecules, the rest relaxed at each angle, atoms numbered as in the SMILES, hydrogens last, machine-learned potential, ±0.4 kJ/mol)

### CCn1cccc1

C1-C2-N3-C4 angle (degrees): relative energy (kJ/mol)
0: 5.7
30: 4.1
60: 1.3
90: 0.0
120: 1.3
150: 3.5
180: 5.7
210: 3.5
240: 1.3
270: 0.0
300: 1.3
330: 4.1

### FC/N=C/[SiH3]

F1-C2-N3-C4 angle (degrees): relative energy (kJ/mol)
0: 0.0
30: 7.9
60: 21.2
90: 20.5
120: 15.5
150: 14.6
180: 16.3
210: 14.6
240: 15.5
270: 20.5
300: 21.2
330: 7.9

### CCC=C=CCl

C1-C2-C3-C4 angle (degrees): relative energy (kJ/mol)
0: 0.0
30: 3.8
60: 8.0
90: 4.7
120: 2.2
150: 5.5
180: 9.4
210: 5.5
240: 2.2
270: 4.7
300: 8.0
330: 3.8